Bond strengths (computed, gas phase, 298.15 K, some bonds left out, from a machine-learned potential, ±2 kJ/mol)

**O=C1NC(=O)C([N+](=O)[O-])C1Cl**

bond: radicals formed | bond dissociation enthalpy (kJ/mol)
C-Cl: O=C1[CH]C([N+](=O)[O-])C(=O)N1 + [Cl] | 313
N-H: O=C1[N]C(=O)C([N+](=O)[O-])C1Cl + [H] | 517
C-H: O=C1NC(=O)C(Cl)[C]1[N+](=O)[O-] + [H] | 409
C-H: O=C1NC(=O)C([N+](=O)[O-])[C]1Cl + [H] | 378
C-N: O=C1[CH]C(Cl)C(=O)N1 + O=[N+][O-] | 201

**O=C1NC(=O)C([N+](=O)[O-])C1OC(F)(F)F**

C-O: O=C1[CH]C([N+](=O)[O-])C(=O)N1 + [O]C(F)(F)F | 371
C-O: [O]C1C(=O)NC(=O)C1[N+](=O)[O-] + F[C](F)F | 429
C-F: O=C1NC(=O)C([N+](=O)[O-])C1O[C](F)F + [F] | 535
N-H: O=C1[N]C(=O)C([N+](=O)[O-])C1OC(F)(F)F + [H] | 518
C-H: O=C1NC(=O)C(OC(F)(F)F)[C]1[N+](=O)[O-] + [H] | 423
C-H: O=C1NC(=O)C([N+](=O)[O-])[C]1OC(F)(F)F + [H] | 395
C-N: O=C1[CH]C(OC(F)(F)F)C(=O)N1 + O=[N+][O-] | 210

**O=C1NC(=O)C([SiH3])C1F**

C-Si: O=C1[CH]C(F)C(=O)N1 + [SiH3] | 351
C-F: O=C1[CH]C([SiH3])C(=O)N1 + [F] | 422
N-H: O=C1[N]C(=O)C([SiH3])C1F + [H] | 511
C-H: O=C1NC(=O)C(F)[C]1[SiH3] + [H] | 396
Si-H: O=C1NC(=O)C([SiH2])C1F + [H] | 390
C-H: O=C1NC(=O)C([SiH3])[C]1F + [H] | 384

**O=C1NC(=O)C(c2ccc([N+](=O)[O-])cc2)C1S**

C-C: O=C1[CH]C(S)C(=O)N1 + O=[N+]([O-])c1cc[c]cc1 | 405
C-S: O=C1[CH]C(c2ccc([N+](=O)[O-])cc2)C(=O)N1 + [SH] | 283
C-H: O=C1NC(=O)C(S)[C]1c1ccc([N+](=O)[O-])cc1 + [H] | 339
C-H: O=C1NC(=O)C(c2[c]cc([N+](=O)[O-])cc2)C1S + [H] | 472
C-H: O=C1NC(=O)C(c2c[c]c([N+](=O)[O-])cc2)C1S + [H] | 484
C-H: O=C1NC(=O)C(c2ccc([N+](=O)[O-])cc2)[C]1S + [H] | 344
S-H: O=C1NC(=O)C(c2ccc([N+](=O)[O-])cc2)C1[S] + [H] | 372
C-N: O=C1NC(=O)C(c2cc[c]cc2)C1S + O=[N+][O-] | 306

**O=C1NC(=O)C(c2ccccc2)C1O**

C-C: O=C1[CH]C(O)C(=O)N1 + [c]1ccccc1 | 413
C-O: O=C1[CH]C(c2ccccc2)C(=O)N1 + [OH] | 372
C-H: O=C1NC(=O)C(O)[C]1c1ccccc1 + [H] | 346
C-H: O=C1NC(=O)C(c2[c]cccc2)C1O + [H] | 470
C-H: O=C1NC(=O)C(c2c[c]ccc2)C1O + [H] | 472
C-H: O=C1NC(=O)C(c2cc[c]cc2)C1O + [H] | 473
C-H: O=C1NC(=O)C(c2ccccc2)[C]1O + [H] | 352
O-H: [O]C1C(=O)NC(=O)C1c1ccccc1 + [H] | 455

**O=C1NC(=O)C(c2ccco2)C1CCl**

C-C: O=C1[CH]C(CCl)C(=O)N1 + [c]1ccco1 | 447
C-C: O=C1[CH]C(c2ccco2)C(=O)N1 + [CH2]Cl | 354
C-Cl: [CH2]C1C(=O)NC(=O)C1c1ccco1 + [Cl] | 356
C-H: O=C1NC(=O)C(CCl)[C]1c1ccco1 + [H] | 323
C-H: O=C1NC(=O)C(c2[c]cco2)C1CCl + [H] | 503
C-H: O=C1NC(=O)C(c2c[c]co2)C1CCl + [H] | 503
C-H: O=C1NC(=O)C(c2cc[c]o2)C1CCl + [H] | 503
C-H: O=C1NC(=O)C(c2ccco2)[C]1CCl + [H] | 388
C-H: O=C1NC(=O)C(c2ccco2)C1[CH]Cl + [H] | 414